Computed conformers (isolated molecules, atoms numbered as in the SMILES, hydrogens last, ±0.1 kcal/mol)

C=C[C@H](OC/C=C/N)c1cccs1

| conformer | shape | relative energy (kcal/mol) |
| --- | --- | --- |
| 1 | C1-C2-C3-O4 0°; C2-C3-O4-C5 174°; C3-O4-C5-C6 -64°; O4-C5-C6-C7 116°; C6-C7-N8-H22 -151° | 0.00 |
| 2 | C1-C2-C3-O4 2°; C2-C3-O4-C5 172°; C3-O4-C5-C6 -175°; O4-C5-C6-C7 -111°; C6-C7-N8-H22 150° | 1.22 |
| 3 | C1-C2-C3-O4 -126°; C2-C3-O4-C5 170°; C3-O4-C5-C6 180°; O4-C5-C6-C7 -111°; C6-C7-N8-H22 18° | 1.77 |
| 4 | C1-C2-C3-O4 -3°; C2-C3-O4-C5 145°; C3-O4-C5-C6 60°; O4-C5-C6-C7 -118°; C6-C7-N8-H22 17° | 2.07 |
| 5 | C1-C2-C3-O4 -2°; C2-C3-O4-C5 164°; C3-O4-C5-C6 -78°; O4-C5-C6-C7 -15°; C6-C7-N8-H22 -148° | 2.12 |

C=C[C@H](OC/C=C\N)c1cccs1

| conformer | shape | relative energy (kcal/mol) |
| --- | --- | --- |
| 1 | C1-C2-C3-O4 5°; C2-C3-O4-C5 178°; C3-O4-C5-C6 -61°; O4-C5-C6-C7 -36°; C6-C7-N8-H22 -154°; hydrogen bond N8-H···O4 2.20 Å | 0.00 |
| 2 | C1-C2-C3-O4 -1°; C2-C3-O4-C5 166°; C3-O4-C5-C6 177°; O4-C5-C6-C7 -67°; C6-C7-N8-H22 27° | 0.55 |
| 3 | C1-C2-C3-O4 -1°; C2-C3-O4-C5 173°; C3-O4-C5-C6 -65°; O4-C5-C6-C7 117°; C6-C7-N8-H22 -158° | 0.58 |
| 4 | C1-C2-C3-O4 -121°; C2-C3-O4-C5 70°; C3-O4-C5-C6 63°; O4-C5-C6-C7 42°; C6-C7-N8-H22 -158°; hydrogen bond N8-H···O4 2.14 Å | 0.62 |
| 5 | C1-C2-C3-O4 -8°; C2-C3-O4-C5 165°; C3-O4-C5-C6 171°; O4-C5-C6-C7 -30°; C6-C7-N8-H22 156°; hydrogen bond N8-H···O4 2.07 Å | 2.14 |

CC(=O)N[C@H]1CO[C@H](C(N)=O)[C@@H]2SCNC[C@@H]21

| conformer | shape | relative energy (kcal/mol) |
| --- | --- | --- |
| 1 | C1-C2-N4-C5 -179°; C2-N4-C5-C6 140°; O7-C8-C9-N10 -7°; C8-C9-N10-H26 -4°; N4 on C5 equatorial; C9 on C8 equatorial; S13 on C12 axial; C16 on C17 equatorial; C8 on C12 equatorial; C5 on C17 axial; hydrogen bond N15-H···O3 2.26 Å | 0.00 |
| 2 | C1-C2-N4-C5 -178°; C2-N4-C5-C6 -67°; O7-C8-C9-N10 -3°; C8-C9-N10-H26 -3°; N4 on C5 equatorial; C9 on C8 equatorial; S13 on C12 axial; C16 on C17 equatorial; C8 on C12 equatorial; C5 on C17 axial | 2.98 |
| 3 | C1-C2-N4-C5 178°; C2-N4-C5-C6 -65°; O7-C8-C9-N10 -4°; C8-C9-N10-H26 -178°; N4 on C5 equatorial; C9 on C8 equatorial; S13 on C12 axial; C16 on C17 equatorial; C8 on C12 equatorial; C5 on C17 axial | 2.99 |
| 4 | C1-C2-N4-C5 176°; C2-N4-C5-C6 160°; O7-C8-C9-N10 41°; C8-C9-N10-H26 -12°; N4 on C5 axial; C9 on C8 axial; S13 on C12 equatorial; C16 on C17 axial; C8 on C12 axial; C5 on C17 equatorial | 7.28 |

CC(=O)N[C@H]1CO[C@@H](C(N)=O)[C@H]2SCNC[C@@H]21

| conformer | shape | relative energy (kcal/mol) |
| --- | --- | --- |
| 1 | C1-C2-N4-C5 -177°; C2-N4-C5-C6 135°; O7-C8-C9-N10 -130°; C8-C9-N10-H26 -170°; N4 on C5 equatorial; C9 on C8 axial; S13 on C12 equatorial; C16 on C17 equatorial; C8 on C12 equatorial; C5 on C17 equatorial | 0.00 |
| 2 | C1-C2-N4-C5 -176°; C2-N4-C5-C6 93°; O7-C8-C9-N10 -137°; C8-C9-N10-H26 -170°; hydrogen bond N4-H···O11 2.01 Å | 1.20 |
| 3 | C1-C2-N4-C5 178°; C2-N4-C5-C6 142°; O7-C8-C9-N10 18°; C8-C9-N10-H26 -180° | 2.21 |
| 4 | C1-C2-N4-C5 -179°; C2-N4-C5-C6 141°; O7-C8-C9-N10 18°; C8-C9-N10-H26 -7° | 2.29 |
| 5 | C1-C2-N4-C5 5°; C2-N4-C5-C6 95°; O7-C8-C9-N10 -51°; C8-C9-N10-H26 15°; N4 on C5 equatorial; C9 on C8 axial; S13 on C12 equatorial; C16 on C17 equatorial; C8 on C12 equatorial; C5 on C17 equatorial | 4.08 |

COC(=O)[C@H](CC=O)CSC

| conformer | shape | relative energy (kcal/mol) |
| --- | --- | --- |
| 1 | C1-O2-C3-O4 1°; O2-C3-C5-C6 -164°; C3-C5-C6-C7 155°; C5-C6-C7-O8 -41°; C3-C5-C9-S10 175° | 0.00 |
| 2 | C1-O2-C3-O4 0°; O2-C3-C5-C6 44°; C3-C5-C6-C7 156°; C5-C6-C7-O8 -43°; C3-C5-C9-S10 177° | 1.06 |
| 3 | C1-O2-C3-O4 3°; O2-C3-C5-C6 180°; C3-C5-C6-C7 166°; C5-C6-C7-O8 -6°; C3-C5-C9-S10 62° | 1.08 |
| 4 | C1-O2-C3-O4 -2°; O2-C3-C5-C6 -151°; C3-C5-C6-C7 63°; C5-C6-C7-O8 2°; C3-C5-C9-S10 -178° | 1.20 |
| 5 | C1-O2-C3-O4 -4°; O2-C3-C5-C6 -36°; C3-C5-C6-C7 -57°; C5-C6-C7-O8 7°; C3-C5-C9-S10 -173° | 1.22 |

C=C[C@H]1SCS[C@@]2(CNc3nc(/C=N\O)ns3)CCOC[C@H]12

| conformer | shape | relative energy (kcal/mol) |
| --- | --- | --- |
| 1 | C1-C2-C3-S4 111°; S6-C7-C8-N9 -60°; C7-C8-N9-C10 -109°; C8-N9-C10-N11 -14°; N11-C12-C13-N14 178°; hydrogen bond O15-H···N16 1.78 Å | 0.00 |
| 2 | C1-C2-C3-S4 -81°; S6-C7-C8-N9 56°; C7-C8-N9-C10 170°; C8-N9-C10-N11 -12°; N11-C12-C13-N14 -180°; C2 on C3 equatorial; C8 on C7 axial; C18 on C7 equatorial; C21 on C22 equatorial; S6 on C7 equatorial; C8 on C7 axial; C3 on C22 equatorial; hydrogen bond O15-H···N16 1.79 Å | 1.38 |
| 3 | C1-C2-C3-S4 -77°; S6-C7-C8-N9 60°; C7-C8-N9-C10 -103°; C8-N9-C10-N11 -13°; N11-C12-C13-N14 179°; C2 on C3 equatorial; C8 on C7 axial; C18 on C7 equatorial; C21 on C22 equatorial; S6 on C7 equatorial; C8 on C7 axial; C3 on C22 equatorial; hydrogen bond O15-H···N16 1.79 Å | 2.68 |
| 4 | C1-C2-C3-S4 109°; S6-C7-C8-N9 -64°; C7-C8-N9-C10 -160°; C8-N9-C10-N11 -176°; N11-C12-C13-N14 -180°; hydrogen bond O15-H···N16 1.78 Å | 2.77 |
| 5 | C1-C2-C3-S4 107°; S6-C7-C8-N9 57°; C7-C8-N9-C10 119°; C8-N9-C10-N11 -167°; N11-C12-C13-N14 0°; C2 on C3 equatorial; C8 on C7 axial; C18 on C7 equatorial; C21 on C22 equatorial; S6 on C7 equatorial; C8 on C7 axial; C3 on C22 equatorial | 3.40 |